**Computed electron affinities of radicals (isolated molecules, 298.15 K, from a machine-learned potential, ±2 kJ/mol)**

radical: anion; electron affinity (kJ/mol)
[NH]c1c[nH]c2cc(O)ccc12: [NH-]c1c[nH]c2cc(O)ccc12; 99.1
NC1=C[N]c2cc(O)ccc21: Nc1c[n-]c2cc(O)ccc12; 171.1
Nc1c[nH]c2cc([O])ccc12: Nc1c[nH]c2cc([O-])ccc12; 185.7
N#Cc1ncccc1[NH]: N#Cc1ncccc1[NH-]; 256.6
CC(C)(C)C1CCN([NH])C(=O)C1: CC(C)(C)C1CCN([NH-])C(=O)C1; 83.2
CC(C)(C)C1[CH]C(=O)N(N)CC1: CC(C)(C)C1[CH-]C(=O)N(N)CC1; 157.4
CCCOC(=O)[C](N)CO: CCCOC(=O)[C-](N)CO; 124.3
CCCOC(=O)C([NH])CO: CCCOC(=O)C([NH-])CO; 163.9
CCCOC(=O)C(N)C[O]: CCCOC(=O)C(N)C[O-]; 230.0
[CH2]C(=O)CSCNC(C)=O: [CH2-]C(=O)CSCNC(C)=O; 257.0
CC(=O)[CH]SCNC(C)=O: CC(=O)[CH-]SCNC(C)=O; 234.5
CC(=O)CSC[N]C(C)=O: CC(=O)CSC[N-]C(C)=O; 313.8
[CH2]C(=O)NCSCC(C)=O: [CH2-]C(=O)NCSCC(C)=O; 203.9
O=C[C]1CCCC(C2CC2)C1: O=C[C-]1CCCC(C2CC2)C1; 157.1
O=[N+]([O-])C1=C(Br)N=N[N]1: O=[N+]([O-])c1[n-]nnc1Br; 455.7